## Calculated conformers (gas phase, atoms numbered as in the SMILES, hydrogens last, ±0.1 kcal/mol)

### C=CC/C=C/O[C@@H](C=C)CC#N

conformer: shape | relative energy (kcal/mol)
- 1: C1-C2-C3-C4 118°; C2-C3-C4-C5 119°; C4-C5-O6-C7 -1°; C5-O6-C7-C8 78°; O6-C7-C8-C9 -135° | 0.00
- 2: C1-C2-C3-C4 -116°; C2-C3-C4-C5 12°; C4-C5-O6-C7 -9°; C5-O6-C7-C8 83°; O6-C7-C8-C9 4° | 0.17
- 3: C1-C2-C3-C4 115°; C2-C3-C4-C5 -12°; C4-C5-O6-C7 -8°; C5-O6-C7-C8 83°; O6-C7-C8-C9 7° | 0.47
- 4: C1-C2-C3-C4 119°; C2-C3-C4-C5 118°; C4-C5-O6-C7 -5°; C5-O6-C7-C8 79°; O6-C7-C8-C9 12° | 0.51
- 5: C1-C2-C3-C4 10°; C2-C3-C4-C5 -117°; C4-C5-O6-C7 -2°; C5-O6-C7-C8 160°; O6-C7-C8-C9 -127° | 0.84

### C=CC/C=C\O[C@@H](C=C)CC#N

- 1: C1-C2-C3-C4 117°; C2-C3-C4-C5 114°; C4-C5-O6-C7 -172°; C5-O6-C7-C8 77°; O6-C7-C8-C9 5° | 0.00
- 2: C1-C2-C3-C4 117°; C2-C3-C4-C5 114°; C4-C5-O6-C7 172°; C5-O6-C7-C8 68°; O6-C7-C8-C9 -129° | 0.21
- 3: C1-C2-C3-C4 116°; C2-C3-C4-C5 113°; C4-C5-O6-C7 178°; C5-O6-C7-C8 66°; O6-C7-C8-C9 -125° | 0.46
- 4: C1-C2-C3-C4 116°; C2-C3-C4-C5 108°; C4-C5-O6-C7 172°; C5-O6-C7-C8 79°; O6-C7-C8-C9 5° | 0.48
- 5: C1-C2-C3-C4 -8°; C2-C3-C4-C5 109°; C4-C5-O6-C7 161°; C5-O6-C7-C8 71°; O6-C7-C8-C9 -125° | 0.49

### CC(C)(C)C/N=C/c1ccco1

- 1: C1-C2-C5-N6 179°; C2-C5-N6-C7 -123°; N6-C7-C8-C9 1° | 0.00
- 2: C1-C2-C5-N6 -60°; C2-C5-N6-C7 -123°; N6-C7-C8-C9 -180° | 0.71